## Conformers of C=C(/C=C/C(C)(C)C)C(F)F, calculated (isolated molecules, atoms numbered as in the SMILES, hydrogens last, machine-learned potential, ±0.4 kJ/mol)

conformer,shape,relative energy (kJ/mol)
1,C1-C2-C3-C4 -180°; C3-C4-C5-C6 121°; C1-C2-C9-F10 -121°,0.0
2,C1-C2-C3-C4 37°; C3-C4-C5-C6 124°; C1-C2-C9-F10 122°,5.1
3,C1-C2-C3-C4 35°; C3-C4-C5-C6 1°; C1-C2-C9-F10 -121°,9.0